**Calculated reaction thermochemistry (isolated molecules, 298.15 K, ±0.019 to 0.04 eV)**

| reaction | type | ΔH (eV) |
| --- | --- | --- |
| CN(C)COc1ccccc1 + chlorine (ClCl) -> CN(CCl)COc1ccccc1 + hydrogen chloride (Cl) | chlorination of a saturated carbon | -1.414 |
| CC(=O)Nc1cncs1 + chlorine (ClCl) -> CC(=O)Nc1scnc1Cl + hydrogen chloride (Cl) | chlorination of the aromatic ring | -1.301 |
| COc1cc(C(C)=O)[nH]n1 + chlorine (ClCl) -> COc1cc(C(=O)CCl)[nH]n1 + hydrogen chloride (Cl) | chlorination of a saturated carbon | -1.011 |
| CC(=O)OCOC(=O)c1cccc(C(C)(C)C)c1 + chlorine (ClCl) -> CC(=O)OCOC(=O)c1cc(Cl)cc(C(C)(C)C)c1 + hydrogen chloride (Cl) | chlorination of the aromatic ring | -1.268 |
| CCc1ccc(P(C)C)c(N(C)C)c1C(F)F + chlorine (ClCl) -> CCc1c(Cl)cc(P(C)C)c(N(C)C)c1C(F)F + hydrogen chloride (Cl) | chlorination of the aromatic ring | -1.262 |
| NC(=O)CNS(=O)(=O)c1cccc(Br)c1 + methane (C) -> CCNS(=O)(=O)c1cccc(Br)c1 + formamide (NC=O) | exchange of groups with methane | 0.354 |
| CN(C)C1C2CC21 + chlorine (ClCl) -> CN(C)C1C2CC21Cl + hydrogen chloride (Cl) | chlorination of a saturated carbon | -1.176 |
| C#CPC + chlorine (ClCl) -> C#CPCCl + hydrogen chloride (Cl) | chlorination of a saturated carbon | -1.083 |
| CC(=O)Nc1cccc(O)c1 + nitric acid (O[N+](=O)[O-]) -> CC(=O)Nc1cc(O)cc([N+](=O)[O-])c1 + water (O) | nitration of the aromatic ring with nitric acid | -1.307 |
| C=C(C1CO1)N(C)C + water (O) -> C=C(C(O)CO)N(C)C | opening of the epoxide with water | -0.932 |
| CSCC(C)(C)C(C)=O + hydroxylamine (NO) -> CSCC(C)(C)C(C)=NO + water (O) | oxime formation | -0.431 |